Bond strengths of OC1CCCC(S)N1 (computed, gas phase, 298.15 K, machine-learned potential, ±0.02 eV)

| bond | radicals formed | bond dissociation enthalpy (eV) |
| --- | --- | --- |
| C-O | hydroxyl radical, [OH] + SC1CCC[CH]N1 | 4.058 |
| C-S | OC1CCC[CH]N1 + sulfanyl radical, [SH] | 2.998 |
| O-H | [O]C1CCCC(S)N1 + hydrogen atom, [H] | 4.605 |
| C-H | O[C]1CCCC(S)N1 + hydrogen atom, [H] | 4.078 |
| C-H | OC1[CH]CCC(S)N1 + hydrogen atom, [H] | 4.386 |
| C-H | OC1C[CH]CC(S)N1 + hydrogen atom, [H] | 4.292 |
| C-H | OC1CC[CH]C(S)N1 + hydrogen atom, [H] | 4.296 |
| C-H | OC1CCC[C](S)N1 + hydrogen atom, [H] | 3.856 |
| S-H | OC1CCCC([S])N1 + hydrogen atom, [H] | 3.801 |
| N-H | OC1CCCC(S)[N]1 + hydrogen atom, [H] | 4.212 |